# Reaction enthalpies from bond strengths (computed, isolated molecules, 298.15 K, bond dissociation enthalpies in kJ/mol, ±2 kJ/mol)

C#CC(CCc1ccccc1)CCS(C)(=O)=O + hydrogen chloride (Cl) → CS(=O)(=O)CCC(Cl)CCc1ccccc1 + acetylene (C#C): ΔH 38 kJ/mol
  broken: C-C in C#CC(CCc1ccccc1)CCS(C)(=O)=O 514, Cl-H in hydrogen chloride (Cl) 431
  formed: C-Cl in CS(=O)(=O)CCC(Cl)CCc1ccccc1 350, C-H in acetylene (C#C) 557

CC(=O)C(O)CC(=O)O + hydrogen fluoride (F) → CC(=O)C(F)CC(=O)O + water (O): ΔH 9 kJ/mol
  broken: C-O in CC(=O)C(O)CC(=O)O 374, F-H in hydrogen fluoride (F) 570
  formed: C-F in CC(=O)C(F)CC(=O)O 439, O-H in water (O) 496

CC(=O)OCC(O)C[N+](=O)[O-] + hydrogen chloride (Cl) → CC(=O)OCC(Cl)C[N+](=O)[O-] + water (O): ΔH -7 kJ/mol
  broken: C-O in CC(=O)OCC(O)C[N+](=O)[O-] 403, Cl-H in hydrogen chloride (Cl) 431
  formed: C-Cl in CC(=O)OCC(Cl)C[N+](=O)[O-] 345, O-H in water (O) 496